Distorted molecules: computed positions (Å) and forces (eV/Å, ±0.009); atoms in the order of the SMILES, hydrogens last

# Cc1ccc(/C(O)=C\C(=O)Cc2ccco2)cc1

Energy above the relaxed shape: 1.63 eV

atom x y z Fx Fy Fz
C1 -2.22 -3.64 3.16 0.01 -0.04 0.02
C2 -1.57 -2.92 2.01 -0.03 -0.04 -0.07
C3 -1.68 -3.40 0.71 -0.03 -0.05 0.04
C4 -1.11 -2.72 -0.35 0.08 -0.02 -0.04
C5 -0.41 -1.53 -0.14 0.39 -0.46 -0.45
C6 0.25 -0.85 -1.27 -1.25 3.43 0.45
O7 0.97 -1.40 -2.19 1.70 -8.92 1.87
C8 0.21 0.46 -1.58 -1.10 1.62 1.19
C9 -0.66 1.46 -0.96 0.23 -0.02 -0.23
O10 -1.56 1.22 -0.18 -0.11 -0.02 0.13
C11 -0.38 2.90 -1.38 -0.02 0.05 0.01
C12 1.05 3.28 -1.20 -0.01 -0.01 0.03
C13 2.03 3.66 -2.06 -0.01 0.01 -0.02
C14 3.21 3.84 -1.26 0.01 -0.01 0.02
C15 2.85 3.56 0.01 0.01 0.00 0.00
O16 1.53 3.21 0.07 0.01 0.01 -0.02
C17 -0.29 -1.05 1.17 0.06 0.09 0.06
C18 -0.86 -1.74 2.22 0.02 0.06 -0.02
H19 -2.44 -4.67 2.90 0.00 0.03 0.00
H20 -3.15 -3.15 3.44 0.01 0.00 -0.01
H21 -1.57 -3.64 4.04 -0.01 0.00 -0.01
H22 -2.23 -4.32 0.52 0.01 0.02 0.00
H23 -1.22 -3.10 -1.36 -0.01 -0.01 -0.04
H24 1.07 -2.52 -1.64 0.09 4.24 -2.95
H25 0.85 0.79 -2.39 -0.03 0.00 0.06
H26 -1.03 3.54 -0.79 0.00 0.02 -0.01
H27 -0.63 3.01 -2.43 0.00 0.00 0.00
H28 1.92 3.79 -3.12 0.00 0.00 0.00
H29 4.18 4.15 -1.60 0.00 0.00 0.00
H30 3.38 3.55 0.94 -0.01 0.00 -0.01
H31 0.25 -0.13 1.34 0.00 0.00 -0.01
H32 -0.75 -1.35 3.23 0.00 0.00 -0.03

# CO/C(CCc1ccccc1)=N/COC(F)(F)F

Energy above the relaxed shape: 1.41 eV

atom x y z Fx Fy Fz
C1 2.34 -0.86 -2.61 0.02 -0.02 -0.03
O2 1.11 -0.14 -2.73 -0.01 0.01 0.01
C3 0.16 -0.47 -1.84 0.00 0.03 -0.03
C4 -1.05 0.42 -2.02 -0.01 -0.02 -0.02
C5 -0.81 1.81 -1.42 -0.13 0.07 0.01
C6 -0.61 1.74 0.07 -0.30 0.10 -0.95
C7 -1.70 1.78 0.94 -0.07 0.01 0.00
C8 -1.53 1.61 2.31 -0.91 0.06 0.42
C9 -0.26 1.40 2.83 -4.64 0.34 1.83
C10 0.64 1.40 1.89 10.90 -1.81 4.39
C11 0.66 1.54 0.60 -1.98 0.75 -4.55
N12 0.37 -1.38 -0.99 0.01 -0.02 0.01
C13 -0.64 -1.70 -0.03 0.01 0.01 0.03
O14 -0.28 -2.92 0.64 -0.03 0.01 -0.01
C15 0.42 -2.77 1.77 0.07 -0.02 0.01
F16 1.54 -2.05 1.62 -0.02 -0.01 -0.01
F17 -0.28 -2.16 2.74 -0.02 0.01 0.00
F18 0.76 -3.97 2.21 -0.01 0.01 0.00
H19 2.99 -0.45 -3.37 -0.01 -0.01 0.01
H20 2.76 -0.73 -1.62 0.01 0.00 0.01
H21 2.17 -1.92 -2.78 0.00 0.02 0.00
H22 -1.92 -0.04 -1.56 0.01 0.01 0.00
H23 -1.24 0.51 -3.09 0.00 0.00 0.01
H24 -1.67 2.44 -1.65 0.00 -0.01 -0.02
H25 0.06 2.26 -1.90 0.00 0.00 0.00
H26 -2.69 1.94 0.53 0.02 -0.01 0.01
H27 -2.38 1.64 2.96 -0.14 0.02 -0.05
H28 -0.12 1.25 3.89 0.35 -0.02 -0.21
H29 1.83 1.19 2.37 -3.19 0.57 -1.28
H30 1.52 1.51 -0.06 0.09 -0.05 0.41
H31 -1.60 -1.93 -0.48 0.00 0.00 0.00
H32 -0.76 -0.91 0.71 -0.01 -0.02 -0.01

# C[S@](=O)CSSC[C@H]1CO1

Energy above the relaxed shape: 1.26 eV

atom x y z Fx Fy Fz
C1 1.45 -1.17 1.30 2.25 -5.21 2.47
S2 0.03 -1.94 0.53 -0.23 -2.10 1.64
O3 -0.03 -3.39 1.06 0.15 2.45 -0.93
C4 0.65 -2.11 -1.14 2.42 2.38 1.17
S5 0.96 -0.49 -1.97 -0.50 -0.56 0.59
S6 -0.95 0.12 -2.30 0.55 -1.16 -3.05
C7 -1.52 1.03 -0.99 -2.10 0.22 3.52
C8 -0.62 2.07 -0.44 -1.04 0.57 0.33
C9 -0.71 2.54 0.96 -2.96 0.28 0.57
O10 0.28 1.68 0.57 1.71 -0.87 -0.22
H11 1.70 -0.26 0.93 0.62 2.90 -1.42
H12 1.32 -1.11 2.42 -0.45 -0.03 -1.27
H13 2.41 -1.97 1.22 -2.54 2.04 -0.16
H14 -0.07 -2.66 -1.61 -1.84 -1.55 -1.64
H15 1.62 -2.59 -1.09 0.12 -0.40 -0.02
H16 -1.75 0.34 -0.14 0.16 0.33 -0.39
H17 -2.56 1.40 -1.28 1.35 -0.04 -0.04
H18 -0.29 2.77 -1.16 0.84 0.55 -0.50
H19 -0.52 3.56 1.22 0.87 0.56 -0.16
H20 -1.52 2.18 1.61 0.63 -0.34 -0.49

# N#CC/C=C\[C@H](C=O)[C@@H]1CO1

Energy above the relaxed shape: 1.78 eV

atom x y z Fx Fy Fz
N1 2.59 0.00 2.15 0.54 0.09 0.35
C2 2.47 0.12 1.01 -1.00 -0.50 1.88
C3 1.99 0.19 -0.30 7.46 2.00 -3.01
C4 1.23 1.31 -0.76 -2.78 0.52 0.23
C5 -0.08 1.08 -0.85 -0.70 0.79 -0.40
C6 -0.77 -0.22 -0.59 -0.06 0.01 0.07
C7 -1.79 -0.54 -1.66 0.00 0.04 0.00
O8 -2.00 0.14 -2.63 -0.01 -0.01 -0.02
C9 -1.48 -0.20 0.75 -0.03 0.01 0.01
C10 -0.90 -0.83 1.93 -0.02 0.00 -0.04
O11 -1.96 -1.47 1.20 0.03 0.02 0.00
H12 3.23 0.54 -0.88 -2.73 -0.98 1.34
H13 2.01 -0.71 -0.84 -0.89 -1.62 -0.43
H14 1.60 2.31 -0.93 0.35 -0.28 0.13
H15 -0.72 1.91 -1.11 -0.11 -0.07 -0.16
H16 -0.07 -1.06 -0.56 -0.07 0.00 0.00
H17 -2.37 -1.47 -1.48 0.01 -0.01 0.00
H18 -2.18 0.62 0.89 0.01 -0.02 0.00
H19 -1.18 -0.48 2.91 0.00 0.01 0.02
H20 0.07 -1.32 1.85 0.02 -0.02 0.01